Geometry and vibrations of COC(CC(=O)O)(OC)SC, C6H12O4S (computed, isolated molecules, Å, at the energy minimum)

23
C6H12O4S
C 0.65 2.07 1.32
O 1.14 0.88 0.70
C 0.17 0.00 0.23
C -0.86 0.64 -0.71
C -0.24 1.27 -1.92
O 0.37 2.30 -1.93
O -0.45 0.54 -3.04
O -0.61 -0.53 1.25
C 0.11 -1.13 2.32
S 1.21 -1.24 -0.62
C -0.07 -2.39 -1.15
H 1.49 2.48 1.87
H -0.16 1.83 2.01
H 0.32 2.78 0.57
H -1.57 -0.13 -1.00
H -1.40 1.41 -0.16
H 0.01 1.00 -3.75
H 0.69 -1.99 1.97
H 0.79 -0.42 2.79
H -0.64 -1.46 3.04
H -0.64 -2.00 -1.99
H -0.73 -2.63 -0.32
H 0.44 -3.30 -1.46

Frequencies (harmonic, cm-1): 53, 69, 82, 107, 125, 141, 165, 180, 199, 224, 254, 282, 299, 371, 383, 439, 459, 519, 617, 644, 692, 743, 778, 868, 902, 978, 987, 1009, 1028, 1099, 1102, 1164, 1185, 1187, 1198, 1222, 1246, 1258, 1314, 1354, 1401, 1467, 1472, 1478, 1487, 1492, 1503, 1505, 1523, 1531, 1820, 3037, 3044, 3048, 3093, 3116, 3117, 3142, 3146, 3154, 3157, 3157, 3766
Zero-point energy: 488 kJ/mol
Entropy at 298.15 K (vibrations below 60 cm^-1 counted as 60): 478.4 J/(mol K)
Rotational constants (GHz): 1.213, 0.896, 0.632